## Computed bonds broken and formed (isolated molecules, 298.15 K, bond dissociation enthalpies in kcal/mol, from a machine-learned potential, ±0.6 kcal/mol)

CC(=O)Oc1cc(C(C)(C)C)[nH]n1 + ammonia, N → methylamine, CN + CC(C)(C)c1cc(OC=O)n[nH]1; broken C-C in CC(=O)Oc1cc(C(C)(C)C)[nH]n1 93.7, N-H in ammonia, N 107.2; formed C-N in methylamine, CN 84.2, C-H in CC(C)(C)c1cc(OC=O)n[nH]1 98.3; ΔH 200.9 - 182.5 = 18.4 kcal/mol

O=P(O)(O)Oc1cccc(CCl)c1 + hydrogen fluoride, F → O=P(O)(O)Oc1cccc(C(F)Cl)c1 + hydrogen, [H][H]; broken C-H in O=P(O)(O)Oc1cccc(CCl)c1 86.3, F-H in hydrogen fluoride, F 136.3; formed C-F in O=P(O)(O)Oc1cccc(C(F)Cl)c1 99.0, H-H in hydrogen, [H][H] 104.1; ΔH 222.6 - 203.1 = 19.5 kcal/mol